**Computed enthalpies of isomers of C12H14FNO2 (gas phase, 298.15 K, ±0.03 eV)**

isomer: relative enthalpy (eV)
CC(=O)N[C@@H](CC=O)Cc1ccc(F)cc1: 0.249
CC(=O)CCNC(=O)Cc1ccc(F)cc1: 0.000
CO/C(Cc1ccc(F)cc1)=N/CC(C)=O: 1.194
CC(C)/C=N/OC(=O)Cc1ccc(F)cc1: 1.924